Isomers, computed (gas phase, 298.15 K):

C16H28O3 (±0.04 eV):

| isomer | enthalpy above the lowest of these (eV) |
| --- | --- |
| CC[C@@H]1C[C@@]23CCC(OC)(OC)[C@@H]2OC[C@H]3C[C@H]1C | 0.933 |
| CC(C)(C)[C@@H]1CCC[C@@H](C(=O)O[C@H]2CCOC2)CC1 | 0.428 |
| CCO[C@@H]1CCCC[C@@H]1O[C@H]1OCC[C@@H]2CCC[C@H]21 | 0.893 |
| CC(C)[C@@]1(C)C[C@@H](C)C[C@@H](C(=O)OC2CCCC2)O1 | 0.000 |

C14H16O3 (±0.012 eV):

| isomer | enthalpy above the lowest of these (eV) |
| --- | --- |
| CC(=O)CCC(=O)/C=C(\O)Cc1ccccc1 | 0.000 |
| CC(=O)CCC(=O)/C=C(/O)Cc1ccccc1 | 0.420 |

C5H6N4O6S2 (±0.012 eV):

| isomer | enthalpy above the lowest of these (eV) |
| --- | --- |
| O=C(O)CS[C@@H](/C=N\O)S(=O)(=O)c1nnon1 | 0.018 |
| O=C(O)CS[C@@H](/C=N/O)S(=O)(=O)c1nnon1 | 0.000 |

C6H7NO4S (±0.02 eV):

| isomer | enthalpy above the lowest of these (eV) |
| --- | --- |
| COc1scc([N+](=O)[O-])c1CO | 1.035 |
| CS(=O)(=O)/C(=N/O)c1ccoc1 | 0.102 |
| CS(=O)(=O)c1cocc1/C=N\O | 0.000 |